Computed bond dissociation enthalpies (isolated molecules, 298.15 K, ±2 kJ/mol)

COc1cccc2cc(OC(C)=O)[nH]c12:

bond	radicals formed	bond dissociation enthalpy (kJ/mol)
C-O	methyl radical, [CH3] + CC(=O)Oc1cc2cccc([O])c2[nH]1	244.6
C-O	methoxy radical, C[O] + CC(=O)Oc1cc2ccc[c]c2[nH]1	429.3
C-O	COc1cccc2c[c][nH]c12 + CC([O])=O	443.8
C-O	COc1cccc2cc([O])[nH]c12 + acetyl radical, C[C]=O	247.2
C-C	COc1cccc2cc(O[C]=O)[nH]c12 + methyl radical, [CH3]	397.8
C-H	[CH2]Oc1cccc2cc(OC(C)=O)[nH]c12 + hydrogen atom, [H]	409.3
C-H	COc1[c]ccc2cc(OC(C)=O)[nH]c12 + hydrogen atom, [H]	474.3
C-H	COc1c[c]cc2cc(OC(C)=O)[nH]c12 + hydrogen atom, [H]	471.5
C-H	COc1cc[c]c2cc(OC(C)=O)[nH]c12 + hydrogen atom, [H]	477.2
C-H	COc1cccc2[c]c(OC(C)=O)[nH]c12 + hydrogen atom, [H]	507.5
C-H	[CH2]C(=O)Oc1cc2cccc(OC)c2[nH]1 + hydrogen atom, [H]	410.1
N-H	COc1cccc2c1[N]C(OC(C)=O)=C2 + hydrogen atom, [H]	367.8

C#CC(C)CCC(F)(F)F:

bond	radicals formed	bond dissociation enthalpy (kJ/mol)
C-C	[C]#C + C[CH]CCC(F)(F)F	518.3
C-C	C#C[CH]CCC(F)(F)F + methyl radical, [CH3]	329.1
C-C	C#C[CH]C + [CH2]CC(F)(F)F	329.4
C-C	C#CC([CH2])C + [CH2]C(F)(F)F	395.7
C-C	C#CC(C)C[CH2] + F[C](F)F	426.1
C-F	C#CC(C)CC[C](F)F + fluorine atom, [F]	534.4
C-H	[C]#CC(C)CCC(F)(F)F + hydrogen atom, [H]	557.8
C-H	C#C[C](C)CCC(F)(F)F + hydrogen atom, [H]	363.9
C-H	C#CC([CH2])CCC(F)(F)F + hydrogen atom, [H]	430.5
C-H	C#CC(C)[CH]CC(F)(F)F + hydrogen atom, [H]	424.0
C-H	C#CC(C)C[CH]C(F)(F)F + hydrogen atom, [H]	428.1

C=CC(CC(=O)O)CC(C=C)C(F)(F)F:

bond	radicals formed	bond dissociation enthalpy (kJ/mol)
C-C	vinyl radical, [CH]=C + C=CC(C[CH]CC(=O)O)C(F)(F)F	413.3
C-C	C=C[CH]CC(C=C)C(F)(F)F + [CH2]C(=O)O	296.7
C-C	[CH2]C(C=C)CC(C=C)C(F)(F)F + O=[C]O	384.0
C-O	C=CC(C[C]=O)CC(C=C)C(F)(F)F + hydroxyl radical, [OH]	454.4
C-C	C=C[CH]CC(=O)O + [CH2]C(C=C)C(F)(F)F	313.1
C-C	[CH2]C(C=C)CC(=O)O + C=C[CH]C(F)(F)F	320.5
C-C	C=CC(C[CH]C(F)(F)F)CC(=O)O + vinyl radical, [CH]=C	417.9
C-C	C=C[CH]CC(C=C)CC(=O)O + F[C](F)F	354.3
C-F	C=CC(CC(=O)O)CC(C=C)[C](F)F + fluorine atom, [F]	530.5
C-H	[CH]=CC(CC(=O)O)CC(C=C)C(F)(F)F + hydrogen atom, [H]	461.1
C-H	C=[C]C(CC(=O)O)CC(C=C)C(F)(F)F + hydrogen atom, [H]	445.1
C-H	C=C[C](CC(=O)O)CC(C=C)C(F)(F)F + hydrogen atom, [H]	354.6
C-H	C=CC([CH]C(=O)O)CC(C=C)C(F)(F)F + hydrogen atom, [H]	399.2
O-H	C=CC(CC([O])=O)CC(C=C)C(F)(F)F + hydrogen atom, [H]	453.0
C-H	C=CC([CH]C(C=C)C(F)(F)F)CC(=O)O + hydrogen atom, [H]	417.5
C-H	C=C[C](CC(C=C)CC(=O)O)C(F)(F)F + hydrogen atom, [H]	355.1
C-H	C=[C]C(CC(C=C)CC(=O)O)C(F)(F)F + hydrogen atom, [H]	456.6
C-H	[CH]=CC(CC(C=C)CC(=O)O)C(F)(F)F + hydrogen atom, [H]	461.0

CC(=O)OCC(=O)N(C)CCl:

bond	radicals formed	bond dissociation enthalpy (kJ/mol)
C-C	methyl radical, [CH3] + CN(CCl)C(=O)CO[C]=O	401.3
C-O	acetyl radical, C[C]=O + CN(CCl)C(=O)C[O]	414.0
C-O	CC([O])=O + [CH2]C(=O)N(C)CCl	346.4
C-C	[CH2]OC(C)=O + CN([C]=O)CCl	349.8
C-N	CC(=O)OC[C]=O + C[N]CCl	383.6
C-N	CC(=O)OCC(=O)[N]CCl + methyl radical, [CH3]	394.7
C-N	C[N]C(=O)COC(C)=O + [CH2]Cl	370.3
C-Cl	[CH2]N(C)C(=O)COC(C)=O + chlorine atom, [Cl]	324.2
C-H	[CH2]C(=O)OCC(=O)N(C)CCl + hydrogen atom, [H]	415.3
C-H	CC(=O)O[CH]C(=O)N(C)CCl + hydrogen atom, [H]	389.8
C-H	[CH2]N(CCl)C(=O)COC(C)=O + hydrogen atom, [H]	395.8
C-H	CC(=O)OCC(=O)N(C)[CH]Cl + hydrogen atom, [H]	399.1

C#CCC=NCc1ccc(C)cc1:

bond	radicals formed	bond dissociation enthalpy (kJ/mol)
C-C	[C]#C + [CH2]C=NCc1ccc(C)cc1	473.3
C-C	C#C[CH2] + [CH]=NCc1ccc(C)cc1	328.5
C-N	C#CCC=[N] + [CH2]c1ccc(C)cc1	263.6
C-C	C#CCC=N[CH2] + Cc1cc[c]cc1	380.9
C-C	C#CCC=NCc1cc[c]cc1 + methyl radical, [CH3]	432.1
C-H	[C]#CCC=NCc1ccc(C)cc1 + hydrogen atom, [H]	558.0
C-H	C#C[CH]C=NCc1ccc(C)cc1 + hydrogen atom, [H]	346.0
C-H	C#CC[C]=NCc1ccc(C)cc1 + hydrogen atom, [H]	412.7
C-H	C#CCC=N[CH]c1ccc(C)cc1 + hydrogen atom, [H]	323.3
C-H	C#CCC=NCc1[c]cc(C)cc1 + hydrogen atom, [H]	470.4
C-H	C#CCC=NCc1c[c]c(C)cc1 + hydrogen atom, [H]	469.8
C-H	C#CCC=NCc1ccc([CH2])cc1 + hydrogen atom, [H]	379.3

NS(=O)(=O)C1CNNC1:

bond	radicals formed	bond dissociation enthalpy (kJ/mol)
N-S	amino radical, [NH2] + O=[S](=O)C1CNNC1	324.6
C-S	N[S](=O)=O + [CH]1CNNC1	311.1
N-H	[NH]S(=O)(=O)C1CNNC1 + hydrogen atom, [H]	443.8
C-H	NS(=O)(=O)[C]1CNNC1 + hydrogen atom, [H]	415.6
C-H	NS(=O)(=O)C1[CH]NNC1 + hydrogen atom, [H]	382.8
N-H	NS(=O)(=O)C1C[N]NC1 + hydrogen atom, [H]	333.5

CS(=O)(=O)CC(O)CN:

bond	radicals formed	bond dissociation enthalpy (kJ/mol)
C-S	methyl radical, [CH3] + NCC(O)C[S](=O)=O	302.8
C-S	C[S](=O)=O + [CH2]C(O)CN	310.5
C-C	[CH2]S(C)(=O)=O + NC[CH]O	377.4
C-O	CS(=O)(=O)C[CH]CN + hydroxyl radical, [OH]	404.2
C-C	CS(=O)(=O)C[CH]O + [CH2]N	330.8
C-N	[CH2]C(O)CS(C)(=O)=O + amino radical, [NH2]	372.6
C-H	[CH2]S(=O)(=O)CC(O)CN + hydrogen atom, [H]	439.7
C-H	CS(=O)(=O)[CH]C(O)CN + hydrogen atom, [H]	423.8
C-H	CS(=O)(=O)C[C](O)CN + hydrogen atom, [H]	379.5
O-H	CS(=O)(=O)CC([O])CN + hydrogen atom, [H]	454.2
C-H	CS(=O)(=O)CC(O)[CH]N + hydrogen atom, [H]	389.4
N-H	CS(=O)(=O)CC(O)C[NH] + hydrogen atom, [H]	423.0

CC(=O)COC(=O)C(O)C(F)(F)F:

bond	radicals formed	bond dissociation enthalpy (kJ/mol)
C-C	methyl radical, [CH3] + O=[C]COC(=O)C(O)C(F)(F)F	361.6
C-C	acetyl radical, C[C]=O + [CH2]OC(=O)C(O)C(F)(F)F	345.3
C-O	[CH2]C(C)=O + [O]C(=O)C(O)C(F)(F)F	361.2
C-O	CC(=O)C[O] + O=[C]C(O)C(F)(F)F	424.3
C-C	CC(=O)CO[C]=O + O[CH]C(F)(F)F	371.2
C-O	CC(=O)COC(=O)[CH]C(F)(F)F + hydroxyl radical, [OH]	391.2
C-C	CC(=O)COC(=O)[CH]O + F[C](F)F	337.3
C-F	CC(=O)COC(=O)C(O)[C](F)F + fluorine atom, [F]	528.7
C-H	[CH2]C(=O)COC(=O)C(O)C(F)(F)F + hydrogen atom, [H]	404.9
C-H	CC(=O)[CH]OC(=O)C(O)C(F)(F)F + hydrogen atom, [H]	390.7
C-H	CC(=O)COC(=O)[C](O)C(F)(F)F + hydrogen atom, [H]	378.7
O-H	CC(=O)COC(=O)C([O])C(F)(F)F + hydrogen atom, [H]	469.4